Calculated bonds broken and formed (gas phase, 298.15 K, bond dissociation enthalpies in kcal/mol, ±0.5 kcal/mol)

C#Cc1csc(Br)n1 + C → Cc1csc(Br)n1 + C#C: ΔH 4.1 kcal/mol
  broken: C-C in C#Cc1csc(Br)n1 140.2, C-H in C 104.7
  formed: C-C in Cc1csc(Br)n1 107.6, C-H in C#C 133.2

C#Cc1csc(C#N)n1 + F → C#CF + N#Cc1nccs1: ΔH 31.6 kcal/mol
  broken: C-C in C#Cc1csc(C#N)n1 140.2, F-H in F 136.3
  formed: C-F in C#CF 129.6, C-H in N#Cc1nccs1 115.3